Dissociation curves, calculated (isolated molecules, molecules kept rigid in the shapes that they have in contact, zero with the same shapes far apart, ±0.004 eV):

**O=[N+]([O-])CO[SiH3] and hydrogen sulfide, S, N···S**

| distance (Å) | energy (eV) |
| --- | --- |
| 3.03 | -0.080 |
| 3.23 | -0.154 |
| 3.43 | -0.170 |
| 3.63 | -0.161 |
| 3.83 | -0.142 |
| 4.13 | -0.111 |
| 4.43 | -0.084 |
| 4.93 | -0.052 |
| 5.43 | -0.033 |
| 6.43 | -0.015 |
| 7.43 | -0.007 |
| 9.43 | -0.003 |

**pyrrole, c1cc[nH]c1 and dimethyl sulfone, CS(C)(=O)=O, N···S**

| distance (Å) | energy (eV) |
| --- | --- |
| 3.25 | -0.172 |
| 3.45 | -0.336 |
| 3.65 | -0.373 |
| 3.85 | -0.352 |
| 4.05 | -0.310 |
| 4.35 | -0.242 |
| 4.65 | -0.185 |
| 5.15 | -0.118 |
| 5.65 | -0.078 |
| 6.65 | -0.038 |
| 7.65 | -0.021 |
| 9.65 | -0.008 |

**C#CCC1=CC1 and acetonitrile, CC#N, C···C**

| distance (Å) | energy (eV) |
| --- | --- |
| 3.06 | -0.116 |
| 3.26 | -0.185 |
| 3.46 | -0.202 |
| 3.66 | -0.193 |
| 3.86 | -0.173 |
| 4.16 | -0.139 |
| 4.46 | -0.109 |
| 4.96 | -0.071 |
| 5.46 | -0.046 |
| 6.46 | -0.022 |
| 7.46 | -0.011 |
| 9.46 | -0.004 |